**Calculated conformers (gas phase, atoms numbered as in the SMILES, hydrogens last, machine-learned potential, ±0.004 eV)**

C1CC([C@@H]2CCO2)C1:

conformer: shape, ΔE (eV)
- 1: C2-C3-C4-C5 157°, 0.000
- 2: C2-C3-C4-C5 59°, 0.036
- 3: C2-C3-C4-C5 -77°, 0.042
- 4: C2-C3-C4-C5 177°, 0.049

N#C[C@@H]1CCSc2nn[nH]c2[C@@H]1OC(=O)[C@@]1(O)CCCCO[C@@H]1S:

- 1: C11-C12-O13-C14 84°; C12-O13-C14-O15 -3°; O13-C14-C16-O17 170°; C14-C16-O17-H32 14°; O22-C23-S24-H42 -70°; hydrogen bond O17-H···O15 2.05 Å, 0.000
- 2: C11-C12-O13-C14 143°; C12-O13-C14-O15 10°; O13-C14-C16-O17 167°; C14-C16-O17-H32 11°; O22-C23-S24-H42 -170°; hydrogen bond N10-H···O22 1.96 Å; hydrogen bond O17-H···O15 2.00 Å, 0.061
- 3: C11-C12-O13-C14 75°; C12-O13-C14-O15 1°; O13-C14-C16-O17 171°; C14-C16-O17-H32 11°; O22-C23-S24-H42 -87°; hydrogen bond N10-H···O15 2.25 Å; hydrogen bond O17-H···O15 1.99 Å, 0.076
- 4: C11-C12-O13-C14 156°; C12-O13-C14-O15 -4°; O13-C14-C16-O17 -2°; C14-C16-O17-H32 -58°; O22-C23-S24-H42 -42°, 0.091
- 5: C11-C12-O13-C14 80°; C12-O13-C14-O15 0°; O13-C14-C16-O17 -4°; C14-C16-O17-H32 -78°; O22-C23-S24-H42 179°, 0.183

N#C[C@@H]1CCSc2nn[nH]c2[C@@H]1OC(=O)[C@]1(O)CCCCO[C@@H]1S:

- 1: C11-C12-O13-C14 80°; C12-O13-C14-O15 -7°; O13-C14-C16-O17 -177°; C14-C16-O17-H32 -1°; O22-C23-S24-H42 180°; hydrogen bond N10-H···O15 2.29 Å; hydrogen bond O17-H···O15 1.99 Å, 0.000
- 2: C11-C12-O13-C14 158°; C12-O13-C14-O15 0°; O13-C14-C16-O17 44°; C14-C16-O17-H32 75°; O22-C23-S24-H42 -60°, 0.058
- 3: C11-C12-O13-C14 148°; C12-O13-C14-O15 3°; O13-C14-C16-O17 2°; C14-C16-O17-H32 -48°; O22-C23-S24-H42 -47°, 0.105
- 4: C11-C12-O13-C14 154°; C12-O13-C14-O15 3°; O13-C14-C16-O17 -41°; C14-C16-O17-H32 40°; O22-C23-S24-H42 177°, 0.184

N#CC[C@@H](C#N)CBr:

- 1: C2-C3-C4-C5 176°; C3-C4-C7-Br8 -60°, 0.000
- 2: C2-C3-C4-C5 -66°; C3-C4-C7-Br8 64°, 0.008
- 3: C2-C3-C4-C5 176°; C3-C4-C7-Br8 175°, 0.040
- 4: C2-C3-C4-C5 66°; C3-C4-C7-Br8 65°, 0.043
- 5: C2-C3-C4-C5 66°; C3-C4-C7-Br8 -59°, 0.073

CC[C@@H]1CC[C@@H](C(=O)O)C1:

- 1: C1-C2-C3-C4 -179°; C5-C6-C7-O8 102°; C6-C7-O9-H22 177°, 0.000
- 2: C1-C2-C3-C4 -65°; C5-C6-C7-O8 101°; C6-C7-O9-H22 177°, 0.001
- 3: C1-C2-C3-C4 -180°; C5-C6-C7-O8 21°; C6-C7-O9-H22 -177°, 0.004
- 4: C1-C2-C3-C4 -65°; C5-C6-C7-O8 -112°; C6-C7-O9-H22 -179°, 0.034
- 5: C1-C2-C3-C4 58°; C5-C6-C7-O8 100°; C6-C7-O9-H22 177°, 0.058

C=CC/C=C/CO[C@@H](C=C)C(N)=O:

- 1: C1-C2-C3-C4 -5°; C2-C3-C4-C5 121°; C4-C5-C6-O7 10°; C5-C6-O7-C8 79°; C6-O7-C8-C9 91°, 0.000
- 2: C1-C2-C3-C4 117°; C2-C3-C4-C5 115°; C4-C5-C6-O7 -123°; C5-C6-O7-C8 176°; C6-O7-C8-C9 158°, 0.007
- 3: C1-C2-C3-C4 -117°; C2-C3-C4-C5 -118°; C4-C5-C6-O7 -8°; C5-C6-O7-C8 -79°; C6-O7-C8-C9 154°, 0.009
- 4: C1-C2-C3-C4 10°; C2-C3-C4-C5 -120°; C4-C5-C6-O7 -125°; C5-C6-O7-C8 174°; C6-O7-C8-C9 158°, 0.013
- 5: C1-C2-C3-C4 117°; C2-C3-C4-C5 120°; C4-C5-C6-O7 -117°; C5-C6-O7-C8 -172°; C6-O7-C8-C9 87°, 0.016